Computed isomers (gas phase, 298.15 K):

C9H12O (±0.8 kJ/mol)

isomer	ΔH relative to the lowest isomer listed (kJ/mol)
C#CC[C@H]1CC[C@@H]1C(C)=O	0.0
C#CC[C@H]1CC[C@H]1C(C)=O	5.1

C14H14ClNO2 (±3 kJ/mol)

isomer	ΔH relative to the lowest isomer listed (kJ/mol)
Clc1ccc(COCOCc2ccncc2)cc1	0.0
CO/C(Cc1ccc(Cl)cc1)=N/Cc1ccco1	28.2

C13H15N5O3 (±1.3 kJ/mol)

isomer	ΔH relative to the lowest isomer listed (kJ/mol)
NC(=O)N1C[C@]1(N)[C@H](OCc1ccccc1)c1ncon1	0.0
NC(=O)N1C[C@]1(N)[C@@H](OCc1ccccc1)c1ncon1	3.8